Relaxed molecules: calculated positions (Å); atoms in no particular order

atom x y z
C1 2.323 -1.690 -0.746
H2 -0.979 3.306 -0.793
H3 0.694 -2.210 -3.022
H4 -2.496 1.624 1.852
C5 -3.013 0.513 0.133
H6 3.869 -1.614 0.838
H7 2.768 -1.044 -1.488
H8 -1.948 1.221 -1.577
C9 1.156 1.380 1.674
H10 2.327 -3.203 2.254
S11 0.674 -3.214 0.462
C12 0.164 -2.122 -2.077
C13 0.161 0.684 0.999
C14 -0.638 1.373 0.093
H15 -0.631 -2.864 -2.039
C16 2.125 -2.807 1.274
N17 1.394 2.684 1.515
C18 0.617 3.334 0.644
O19 -1.332 -0.660 -1.005
H20 -4.191 0.887 1.827
H21 0.024 -0.375 1.170
C22 -3.241 1.036 1.335
C23 -0.433 -0.736 -2.006
C24 2.911 -1.987 0.514
H25 0.824 4.389 0.518
H26 1.796 0.862 2.377
O27 -0.117 0.192 -2.702
C28 -1.745 0.679 -0.652
H29 -3.775 -0.075 -0.363
C30 -0.397 2.728 -0.088
C31 1.107 -2.292 -0.920

Bonds of each atom but hydrogen, with their lengths:
C1: H7 1.080, C24 1.422, C31 1.368
C5: C22 1.331, C28 1.501, H29 1.083
C9: C13 1.389, N17 1.335, H26 1.083
S11: C16 1.712, C31 1.717
C12: H3 1.087, H15 1.088, C23 1.511, C31 1.502
C13: C9 1.389, C14 1.391, H21 1.081
C14: C13 1.391, C28 1.504, C30 1.388
C16: H10 1.076, S11 1.712, C24 1.367
N17: C9 1.335, C18 1.336
C18: N17 1.336, H25 1.082, C30 1.390
O19: C23 1.348, C28 1.445
C22: H4 1.081, C5 1.331, H20 1.080
C23: C12 1.511, O19 1.348, O27 1.202
C24: C1 1.422, H6 1.078, C16 1.367
O27: C23 1.202
C28: C5 1.501, H8 1.091, C14 1.504, O19 1.445
C30: H2 1.082, C14 1.388, C18 1.390
C31: C1 1.368, S11 1.717, C12 1.502

Double bonds: C5=C22, C23=O27
Aromatic bonds: C1:C24, C1:C31, C9:C13, C9:N17, S11:C16, S11:C31, C13:C14, C14:C30, C16:C24, N17:C18, C18:C30

SMILES: C=C[C@H](OC(=O)Cc1cccs1)c1ccncc1

Atoms in the order of the SMILES: C22, C5, C28, O19, C23, O27, C12, C31, C1, C24, C16, S11, C14, C30, C18, N17, C9, C13

---

atom x y z
C1 1.063 -0.390 0.055
O2 -2.553 0.666 0.132
H3 -1.218 0.213 -1.304
C4 -1.311 0.282 -0.231
O5 2.075 0.436 0.592
H6 -2.623 -0.176 2.023
C7 -0.283 0.004 0.576
H8 -2.121 1.530 1.964
H9 -0.359 0.061 1.652
H10 3.105 -0.365 -1.604
C11 -2.782 0.781 1.524
H12 2.323 -1.961 -1.618
O13 1.046 -0.353 -1.341
H14 2.099 -0.853 -2.989
H15 -3.815 1.090 1.639
H16 1.340 -1.395 0.392
C17 2.216 -0.913 -1.911
H18 1.796 1.345 0.448

Bonds of each atom but hydrogen, with their lengths:
C1: O5 1.412, C7 1.496, O13 1.397, H16 1.096
O2: C4 1.350, C11 1.415
C4: O2 1.350, H3 1.079, C7 1.336
O5: C1 1.412, H18 0.962
C7: C1 1.496, C4 1.336, H9 1.080
C11: O2 1.415, H6 1.091, H8 1.092, H15 1.084
O13: C1 1.397, C17 1.417
C17: H10 1.089, H12 1.093, O13 1.417, H14 1.086

Double bond: C4=C7

SMILES: CO/C=C/[C@H](O)OC

Atoms in the order of the SMILES: C11, O2, C4, C7, C1, O5, O13, C17

---

atom x y z
C1 1.136 -0.635 -2.426
C2 0.796 -1.484 -1.383
H3 1.116 1.339 -3.241
H4 -1.607 -0.601 4.567
C5 -1.626 -0.096 3.607
N6 -0.303 0.455 3.345
H7 -1.847 0.413 1.132
H8 1.055 -2.528 -1.438
N9 1.846 -1.185 -3.586
O10 2.076 -2.385 -3.591
H11 0.971 1.301 2.045
H12 -2.370 0.701 3.658
H13 -1.181 1.999 0.783
H14 -0.139 -1.597 0.536
C15 -0.918 0.955 0.964
C16 0.155 1.227 -1.308
C17 -0.206 0.404 -0.242
O18 2.162 -0.411 -4.477
C19 0.127 -0.952 -0.291
H20 -1.945 -0.813 2.847
C21 -0.032 0.899 2.188
H22 -0.095 2.278 -1.279
C23 0.830 0.716 -2.409

Bonds of each atom but hydrogen, with their lengths:
C1: C2 1.387, N9 1.467, C23 1.385
C2: C1 1.387, H8 1.077, C19 1.387
C5: H4 1.085, N6 1.457, H12 1.091, H20 1.092
N6: C5 1.457, C21 1.269
N9: C1 1.467, O10 1.222, O18 1.222
O10: N9 1.222
C15: H7 1.089, H13 1.092, C17 1.505, C21 1.512
C16: C17 1.394, H22 1.081, C23 1.389
C17: C15 1.505, C16 1.394, C19 1.397
O18: N9 1.222
C19: C2 1.387, H14 1.082, C17 1.397
C21: N6 1.269, H11 1.090, C15 1.512
C23: C1 1.385, H3 1.078, C16 1.389

Double bonds: N6=C21, N9=O18
Aromatic bonds: C1:C2, C1:C23, C2:C19, C16:C17, C16:C23, C17:C19

SMILES: C/N=C\Cc1ccc([N+](=O)[O-])cc1

Atoms in the order of the SMILES: C5, N6, C21, C15, C17, C19, C2, C1, N9, O18, O10, C23, C16

---

atom x y z
H1 0.291 -3.218 0.557
C2 -0.713 1.133 -0.073
F3 0.531 3.651 -0.140
F4 0.122 2.878 1.814
O5 -0.603 -1.082 0.977
H6 -1.134 0.752 -0.997
H7 2.401 -3.214 -1.017
O8 -1.288 2.409 0.153
O9 -1.723 0.501 2.022
C10 -1.070 0.204 1.074
H11 1.482 -2.135 -2.101
C12 -0.460 3.316 0.697
C13 1.407 -2.933 -1.366
N14 0.155 -1.301 -0.191
F15 -1.156 4.398 0.971
F16 0.839 -4.044 -1.960
H17 0.366 1.191 -0.200
C18 0.552 -2.508 -0.222

Bonds of each atom but hydrogen, with their lengths:
C2: H6 1.085, O8 1.418, C10 1.519, H17 1.088
F3: C12 1.340
F4: C12 1.334
O5: C10 1.372, N14 1.410
O8: C2 1.418, C12 1.343
O9: C10 1.189
C10: C2 1.519, O5 1.372, O9 1.189
C12: F3 1.340, F4 1.334, O8 1.343, F15 1.315
C13: H7 1.090, H11 1.087, F16 1.382, C18 1.490
N14: O5 1.410, C18 1.271
F15: C12 1.315
F16: C13 1.382
C18: H1 1.086, C13 1.490, N14 1.271

Double bonds: O9=C10, N14=C18

SMILES: O=C(COC(F)(F)F)O/N=C/CF

Atoms in the order of the SMILES: O9, C10, C2, O8, C12, F4, F3, F15, O5, N14, C18, C13, F16

---

atom x y z
C1 0.517 -2.249 -1.186
H2 1.447 2.235 0.199
H3 0.492 -0.883 1.908
N4 -0.339 3.558 1.482
O5 -1.152 2.427 -0.390
F6 -0.926 -3.833 -2.153
H7 0.765 -1.160 -3.018
C8 0.444 -2.175 0.200
H9 -1.371 1.555 -0.735
C10 -1.466 1.492 1.766
C11 0.359 -3.573 -1.870
C12 -2.215 0.835 2.442
C13 -0.558 2.266 0.899
C14 0.803 0.133 -1.302
C15 0.806 1.562 0.770
H16 0.214 4.116 0.842
F17 0.800 -4.584 -1.114
C18 0.548 -0.941 0.829
C19 0.727 0.227 0.088
H20 -1.226 4.027 1.608
H21 -2.882 0.266 3.041
H22 1.222 1.461 1.771
C23 0.697 -1.097 -1.941
H24 0.314 -3.075 0.783
F25 1.027 -3.621 -3.028
H26 0.954 1.030 -1.888

Bonds of each atom but hydrogen, with their lengths:
C1: C8 1.390, C11 1.499, C23 1.389
N4: C13 1.434, H16 1.013, H20 1.011
O5: H9 0.963, C13 1.428
F6: C11 1.341
C8: C1 1.390, C18 1.389, H24 1.080
C10: C12 1.204, C13 1.475
C11: C1 1.499, F6 1.341, F17 1.337, F25 1.338
C12: C10 1.204, H21 1.062
C13: N4 1.434, O5 1.428, C10 1.475, C15 1.540
C14: C19 1.395, C23 1.390, H26 1.082
C15: H2 1.091, C13 1.540, C19 1.501, H22 1.089
F17: C11 1.337
C18: H3 1.082, C8 1.389, C19 1.395
C19: C14 1.395, C15 1.501, C18 1.395
C23: C1 1.389, H7 1.081, C14 1.390
F25: C11 1.338

Triple bond: C10#C12
Aromatic bonds: C1:C8, C1:C23, C8:C18, C14:C19, C14:C23, C18:C19

SMILES: C#C[C@](N)(O)Cc1ccc(C(F)(F)F)cc1

Atoms in the order of the SMILES: C12, C10, C13, N4, O5, C15, C19, C18, C8, C1, C11, F25, F6, F17, C23, C14

---

atom x y z
C1 2.182 1.130 0.664
H2 -1.949 0.898 0.691
H3 0.507 2.450 0.430
H4 2.419 0.138 1.043
O5 -0.532 -3.238 -0.828
H6 0.319 1.299 1.741
H7 2.734 1.854 1.262
H8 -2.159 -0.572 -1.229
O9 -2.005 -1.512 -1.440
H10 0.946 -1.304 0.233
H11 -1.125 -3.732 -1.398
B12 -0.923 -1.932 -0.738
C13 -0.088 -0.963 0.199
C14 0.687 1.410 0.716
H15 0.235 0.615 -1.216
H16 -0.464 -1.063 1.226
C17 -0.146 0.512 -0.195
H18 -1.630 1.890 -0.552
H19 2.553 1.193 -0.360
N20 -1.561 0.927 -0.246

Bonds of each atom but hydrogen, with their lengths:
C1: H4 1.088, H7 1.089, C14 1.522, H19 1.091
O5: H11 0.959, B12 1.366
O9: H8 0.976, B12 1.356
B12: O5 1.366, O9 1.356, C13 1.586
C13: H10 1.089, B12 1.586, H16 1.098, C17 1.528
C14: C1 1.522, H3 1.094, H6 1.095, C17 1.527
C17: C13 1.528, C14 1.527, H15 1.095, N20 1.475
N20: H2 1.015, C17 1.475, H18 1.013

SMILES: CC[C@H](N)CB(O)O

Atoms in the order of the SMILES: C1, C14, C17, N20, C13, B12, O9, O5

---

atom x y z
H1 -0.241 -1.016 1.892
H2 -2.950 1.604 2.930
C3 -2.336 0.706 2.885
C4 -0.128 0.380 -1.772
H5 -1.321 0.944 3.201
H6 4.076 -1.328 -2.828
C7 -1.216 1.312 0.394
C8 -1.112 0.951 -1.047
O9 1.752 -0.648 -3.569
H10 -1.620 -2.127 1.983
H11 -2.767 -0.032 3.562
O12 -0.027 1.574 1.084
H13 -0.897 -1.765 0.418
H14 3.994 -0.135 -1.500
C15 1.177 -0.096 -1.317
C16 2.131 -0.591 -2.423
P17 -2.357 0.024 1.184
O18 1.571 -0.175 -0.162
H19 0.617 0.890 0.847
H20 3.437 -1.764 -1.214
C21 -1.151 -1.342 1.390
H22 -1.810 2.230 0.448
C23 3.504 -0.985 -1.973
H24 -2.026 1.163 -1.591
H25 -0.301 0.227 -2.827

Bonds of each atom but hydrogen, with their lengths:
C3: H2 1.089, H5 1.089, H11 1.090, P17 1.833
C4: C8 1.349, C15 1.462, H25 1.080
C7: C8 1.489, O12 1.399, P17 1.893, H22 1.095
C8: C4 1.349, C7 1.489, H24 1.085
O9: C16 1.208
O12: C7 1.399, H19 0.969
C15: C4 1.462, C16 1.542, O18 1.223
C16: O9 1.208, C15 1.542, C23 1.498
P17: C3 1.833, C7 1.893, C21 1.834
O18: C15 1.223
C21: H1 1.089, H10 1.090, H13 1.090, P17 1.834
C23: H6 1.084, H14 1.089, C16 1.498, H20 1.090

Double bonds: C4=C8, O9=C16, C15=O18

SMILES: CC(=O)C(=O)/C=C\[C@H](O)P(C)C

Atoms in the order of the SMILES: C23, C16, O9, C15, O18, C4, C8, C7, O12, P17, C21, C3

---

atom x y z
C1 0.804 -0.411 0.731
C2 0.458 -1.716 1.402
H3 -1.259 -2.658 2.339
C4 -0.987 -1.704 1.885
H5 -0.048 -1.045 -1.205
H6 0.715 0.464 1.366
H7 0.568 -2.508 0.652
H8 -2.805 2.255 -3.759
H9 2.345 -1.288 -0.589
H10 2.452 -2.026 2.202
H11 0.402 1.976 -0.656
H12 1.193 -2.961 3.019
H13 2.492 0.518 -0.381
H14 -1.675 -1.506 1.063
B15 -1.461 2.785 -2.442
H16 -1.472 0.484 -2.535
C17 1.418 -2.004 2.549
C18 1.865 -0.360 -0.316
H19 -1.127 -0.924 2.635
C20 -1.017 1.350 -2.060
C21 0.410 -0.197 -0.712
C22 -0.065 1.122 -1.140
O23 -2.434 3.048 -3.371
H24 1.337 -1.229 3.314
H25 -1.235 4.682 -2.157
O26 -0.872 3.855 -1.836

Bonds of each atom but hydrogen, with their lengths:
C1: C2 1.508, H6 1.085, C18 1.491, C21 1.511
C2: C1 1.508, C4 1.524, H7 1.096, C17 1.523
C4: C2 1.524, H3 1.091, H14 1.090, H19 1.091
B15: C20 1.550, O23 1.371, O26 1.363
C17: C2 1.523, H10 1.091, H12 1.090, H24 1.092
C18: C1 1.491, H9 1.080, H13 1.081, C21 1.517
C20: B15 1.550, H16 1.087, C22 1.343
C21: C1 1.511, H5 1.083, C18 1.517, C22 1.466
C22: H11 1.087, C20 1.343, C21 1.466
O23: H8 0.958, B15 1.371
O26: B15 1.363, H25 0.959

Double bond: C20=C22

SMILES: CC(C)[C@H]1C[C@@H]1/C=C/B(O)O

Atoms in the order of the SMILES: C17, C2, C4, C1, C18, C21, C22, C20, B15, O26, O23